Proton affinities (calculated, gas phase, 298.15 K, machine-learned potential, ±2 kJ/mol)

O=S(=O)(NCC(F)(F)F)c1cccc(CO)c1:

ion formed: atom | proton affinity (kJ/mol)
O=S(=[OH+])(NCC(F)(F)F)c1cccc(CO)c1: O | 824.9
O=S(=O)(NCC(F)(F)F)c1cccc(C[OH2+])c1: O | 797.0

NCCOc1cccc(CN)c1:

NCCOc1cccc(C[NH3+])c1: N | 951.3
NCc1cccc(OCC[NH3+])c1: N | 949.9

CCC1CCC(=O)C(F)C1:

CCC1CCC(=[OH+])C(F)C1: O | 837.1

C[SiH2]c1ccc(C#N)cc1:

C[SiH2]c1ccc(C#[NH+])cc1: N | 817.6

N#Cc1ccc2cc(C(N)=O)oc2c1:

N#Cc1ccc2cc(C(N)=[OH+])oc2c1: O | 856.0
[NH+]#Cc1ccc2cc(C(N)=O)oc2c1: N | 815.7

N#CCOC(=O)C(O)C1CC1:

N#CCOC(=[OH+])C(O)C1CC1: O | 814.1
N#CCOC(=O)C([OH2+])C1CC1: O | 791.0
N#CC[OH+]C(=O)C(O)C1CC1: O | 728.5

CC(=O)NC(C)(C)CC#N:

CC(=[OH+])NC(C)(C)CC#N: O | 879.8

O=C(CCNc1cnncn1)C1CCCc2nnsc2N1:

O=C(CCNc1cn[nH+]cn1)C1CCCc2nnsc2N1: N | 979.9
O=C(CCNc1c[nH+]ncn1)C1CCCc2nnsc2N1: N | 952.5
O=C(CCNc1cnncn1)C1CCCc2[nH+]nsc2N1: N | 945.2
O=C(CCNc1cnncn1)C1CCCc2n[nH+]sc2N1: N | 916.7
O=C(CCNc1cnnc[nH+]1)C1CCCc2nnsc2N1: N | 907.2
O=C(CCNc1cnncn1)C1CCCc2nnsc2[NH2+]1: N | 894.0
O=C(CC[NH2+]c1cnncn1)C1CCCc2nnsc2N1: N | 839.7

COC(=O)CN(C)C(=O)CC(C)(C)C:

COC(=O)CN(C)C(=[OH+])CC(C)(C)C: O | 932.6

C=CC(C=O)OC=CC#CC:

C=CC(C=[OH+])OC=CC#CC: O | 832.0
C=CC(C=O)[OH+]C=CC#CC: O | 825.5